Geometry (computed, isolated molecules, Å, at the energy minimum)

23
C7H11NO4
C 3.585 0.684 1.755
C 2.585 1.260 0.804
H 0.408 -0.648 -2.039
C -1.606 0.872 0.095
H 1.003 1.506 -1.065
H 4.337 1.430 1.983
O 2.561 2.384 0.392
O -2.596 1.183 0.690
H -1.709 0.550 -1.983
C -2.496 -1.196 -1.012
C -1.492 -0.057 -1.099
H -2.804 -2.800 0.219
H 0.099 -1.323 -0.422
H 4.044 -0.199 1.317
H -2.759 -1.375 0.999
H -3.499 -0.784 -1.152
C 0.630 0.742 -0.388
C -0.023 -0.450 -1.061
O -0.378 1.338 0.432
N -2.332 -1.908 0.251
H 3.076 0.374 2.665
H -2.305 -1.891 -1.829
O 1.672 0.308 0.447
SMILES: CC(=O)O[C@H]1C[C@@H](CN)C(=O)O1

21
C8H9NO2S
H 0.240 4.364 0.202
C 1.498 -0.315 -0.847
C -0.818 -0.954 -0.010
C 0.633 3.363 0.267
C 1.307 1.028 -0.225
C -1.921 -1.777 0.016
H -2.812 -0.748 1.316
N -2.056 -2.868 -0.730
O -2.981 -1.546 0.810
C 1.285 2.778 1.314
H 2.280 -0.848 -0.302
O 0.336 -2.223 -1.627
S 0.489 2.291 -1.060
H -1.271 -3.082 -1.339
C 1.670 1.439 1.029
C 0.282 -1.243 -0.870
H -0.802 -0.079 0.621
H 2.197 0.798 1.721
H -2.883 -3.427 -0.651
H 1.839 -0.235 -1.879
H 1.489 3.284 2.245
SMILES: N/C(O)=C\C(=O)Cc1cccs1

30
C11H14N4O
O -0.251 1.906 -2.190
H -1.327 -2.980 2.418
N -0.406 -1.664 1.106
H -0.418 0.048 -3.899
C -0.045 4.222 -1.793
H -0.935 4.420 -2.387
N 0.614 -1.839 3.219
H 1.795 -1.267 4.797
C -0.316 0.596 -1.831
H -1.851 -3.099 0.727
C -0.135 2.863 -1.147
H 2.432 0.832 3.456
H -0.247 0.859 0.305
H -1.008 2.799 -0.491
N 1.134 -0.005 1.981
C -0.406 -0.318 -2.883
H 0.754 2.648 -0.549
H 0.040 4.992 -1.027
C -0.310 0.163 -0.512
H -0.487 -3.185 -1.077
C 1.768 0.049 3.135
C 0.436 -1.176 2.078
C -0.477 -1.667 -2.592
C -0.454 -2.125 -1.276
N 1.471 -1.017 3.882
H -0.290 -3.782 1.239
C -0.997 -2.961 1.383
H -0.541 -2.384 -3.399
C -0.371 -1.208 -0.231
H 0.825 4.279 -2.443
SMILES: CCOc1cccc(N(C)c2nc[nH]n2)c1

17
C6H8F2S
F 0.726 1.086 -3.756
H 1.752 0.511 -2.150
C 0.642 -1.904 1.837
C -0.090 1.489 -1.601
C 1.101 1.323 -2.468
H -1.697 -1.524 0.701
H 0.456 -0.067 -0.293
H -2.354 -0.697 2.116
H -0.785 2.272 -1.875
C -0.227 -0.942 2.148
C -1.512 -0.732 1.424
C -0.266 0.706 -0.535
H 1.568 -2.022 2.379
H -0.004 -0.243 2.945
F 1.839 2.469 -2.496
H 0.437 -2.605 1.038
S -1.585 0.882 0.587
SMILES: C=CCS/C=C/C(F)F

17
C6H8F2S
H 0.145 -0.966 2.718
H 0.885 2.396 1.853
H -0.083 0.998 -0.486
H 0.251 0.462 -2.823
F -0.944 -2.023 -3.309
H 0.342 -2.472 -1.859
F 1.217 -1.817 -3.524
S -0.349 -1.208 0.453
H 1.269 0.007 1.763
C 0.137 -0.331 -2.097
C 0.197 -1.715 -2.628
C -0.619 0.950 2.145
C -0.053 -0.036 -0.807
C 0.221 -0.255 1.896
H -1.665 0.769 2.364
C -0.154 2.197 2.080
H -0.797 3.046 2.261
SMILES: C=CCS/C=C\C(F)F

29
C11H11N3O4
H -3.095 -0.338 -2.603
H -0.048 -2.010 0.579
H 0.478 -1.731 2.886
H -1.231 0.719 0.941
C 0.100 0.730 -3.028
H -2.058 -1.328 -0.564
H 1.545 -1.454 0.048
C 0.671 0.177 -1.891
H 2.002 -0.056 5.590
O -1.141 1.728 -5.217
H 1.724 0.329 -1.699
C 0.538 -0.157 1.442
H 0.679 1.305 -3.733
C -1.253 0.528 -3.252
O 1.998 -0.637 4.817
H 2.116 -1.284 2.417
N 2.121 1.853 0.778
C -1.457 -0.751 -1.254
C 1.128 -0.887 2.649
C 1.235 -0.038 3.889
C 0.521 -1.140 0.251
O 0.706 1.028 4.064
H -0.809 0.913 2.512
C 1.427 0.982 1.090
O -3.064 0.928 -4.621
C -2.047 -0.204 -2.386
N -0.822 0.255 1.743
C -0.098 -0.566 -0.993
N -1.866 1.106 -4.456
SMILES: N#C[C@](N)(CC(=O)O)Cc1ccc([N+](=O)[O-])cc1